# Calculated electron affinities of radicals (isolated molecules, 298.15 K, from a machine-learned potential, ±2 kJ/mol)

radical	anion	electron affinity (kJ/mol)
COC(=O)c1cc([S])[nH]n1	COC(=O)c1cc([S-])[nH]n1	270
COC(=O)C1=N[N]C(S)=C1	COC(=O)c1cc(S)[n-]n1	319
COC1=CC(F)=N[N]1	COc1cc(F)n[n-]1	268